# Calculated heats of reaction (isolated molecules, 298.15 K, ±3 kJ/mol)

| reaction | type | heat of reaction (kJ/mol) | ΔG (kJ/mol) | log10 K |
| --- | --- | --- | --- | --- |
| CCc1ccc2cc(C=O)oc2c1 + [H][H] (hydrogen) = CCc1ccc2cc(CO)oc2c1 | hydrogenation of the C=O bond | -67.6 | -33.1 | 5.8 |
| CCc1ccc2cc(C=O)oc2c1 + CN (methylamine) = CCc1ccc2cc(C=NC)oc2c1 + O (water) | imine formation with methylamine | -25.4 | -20.2 | 3.5 |
| c1cnc2c(n1)CCN2 + ClCl (chlorine) = ClC1Cc2nccnc2N1 + Cl (hydrogen chloride) | chlorination of a saturated carbon | -140.1 | -137.9 | 24.2 |
| c1cnc2c(n1)CCN2 + ClCl (chlorine) = Clc1cnc2c(n1)NCC2 + Cl (hydrogen chloride) | chlorination of the aromatic ring | -125.6 | -123.8 | 21.7 |
| N#Cc1cnn[nH]1 + O (water) = NC(=O)c1cnn[nH]1 | addition of water to the C≡N bond | -96.7 | -52.6 | 9.2 |
| N#Cc1cnn[nH]1 + O[N+](=O)[O-] (nitric acid) = N#Cc1[nH]nnc1[N+](=O)[O-] + O (water) | nitration of the aromatic ring with nitric acid | -78.7 | -73.6 | 12.9 |